## Calculated bond dissociation enthalpy by substituent (gas phase, 298.15 K, ±2 kJ/mol)

substituent,molecule,product,bond dissociation enthalpy (kJ/mol)
aminomethyl,CS(=O)(=O)CCCCCN,CS(=O)(=O)C[CH]CCCN + [H],399.3
methylthio,CSCCCCS(C)(=O)=O,CSCC[CH]CS(C)(=O)=O + [H],399.4
carbamoyl,CS(=O)(=O)CCCCC(N)=O,CS(=O)(=O)C[CH]CCC(N)=O + [H],402.4
tert-butyl,CC(C)(C)CCCCS(C)(=O)=O,CC(C)(C)CC[CH]CS(C)(=O)=O + [H],406.8
cyano,CS(=O)(=O)CCCCC#N,CS(=O)(=O)C[CH]CCC#N + [H],409.1

substituent,molecule,product,bond dissociation enthalpy (kJ/mol)
H,O=NOc1ccccc1,O=NOc1[c]cccc1 + [H],477.0
mercapto,O=NOc1ccc(S)cc1,O=NOc1[c]cc(S)cc1 + [H],477.4
chloro,O=NOc1ccc(Cl)cc1,O=NOc1[c]cc(Cl)cc1 + [H],478.0
acetoxy,CC(=O)Oc1ccc(ON=O)cc1,CC(=O)Oc1c[c]c(ON=O)cc1 + [H],478.2
methyl,Cc1ccc(ON=O)cc1,Cc1c[c]c(ON=O)cc1 + [H],480.1

substituent,molecule,product,bond dissociation enthalpy (kJ/mol)
H,Nc1ccncc1,Nc1[c]cncc1 + [H],475.8
formyl,Nc1ccnc(C=O)c1,Nc1[c]cnc(C=O)c1 + [H],477.5
phenyl,Nc1ccnc(-c2ccccc2)c1,Nc1[c]cnc(-c2ccccc2)c1 + [H],477.9
mercapto,Nc1ccnc(S)c1,Nc1[c]cnc(S)c1 + [H],479.8
carboxy,Nc1ccnc(C(=O)O)c1,Nc1[c]cnc(C(=O)O)c1 + [H],480.0